Isomers, computed (gas phase, 298.15 K)

C17H21N5O (±1.4 kJ/mol):

| isomer | ΔH relative to the lowest isomer listed (kJ/mol) |
| --- | --- |
| O=C(Nc1cnc2cnncc2c1)N1CC[C@@H]2CCCCC[C@H]21 | 7 |
| O=C(Nc1cnc2cnncc2c1)N1CC[C@@H]2CCCCC[C@@H]21 | 0 |

C6H14N2O2S (±2 kJ/mol):

| isomer | ΔH relative to the lowest isomer listed (kJ/mol) |
| --- | --- |
| CS(=O)(=O)N1CC[C@@H](CN)C1 | 65 |
| CS(=O)(=O)[C@@H]1CCN(CN)C1 | 85 |
| C=CCNS(=O)(=O)CN(C)C | 167 |
| C=CCS(=O)(=O)NCN(C)C | 150 |
| CSCNC(=O)[C@@H](N)CCO | 0 |
| CS(=O)(=O)[C@@H]1CCC[C@H](N)N1 | 34 |
| NCCS(=O)(=O)NCC1CC1 | 139 |
| CS(=O)(=O)N1CCC(N)CC1 | 38 |
| CS(=O)(=O)C1CCN(N)CC1 | 135 |
| CN1CCN(S(C)(=O)=O)CC1 | 83 |
| CS[C@@H](N)C(=O)OCN(C)C | 51 |
| NCCNS(=O)(=O)CC1CC1 | 134 |

C5H8S (±0.7 kJ/mol):

| isomer | ΔH relative to the lowest isomer listed (kJ/mol) |
| --- | --- |
| S/C=C\C1CC1 | 0 |
| S/C=C/C1CC1 | 2 |

C7H9F2NO2 (±0.9 kJ/mol):

| isomer | ΔH relative to the lowest isomer listed (kJ/mol) |
| --- | --- |
| C=C[C@@H](O/C=C/C(N)=O)C(F)F | 0 |
| C=C[C@@H](O/C=C\C(N)=O)C(F)F | 4 |

C4H10BNO3 (±0.8 kJ/mol):

| isomer | ΔH relative to the lowest isomer listed (kJ/mol) |
| --- | --- |
| OCC/C=N\CB(O)O | 19 |
| OCC/C=N/CB(O)O | 0 |

C8H12O3 (±0.9 kJ/mol):

| isomer | ΔH relative to the lowest isomer listed (kJ/mol) |
| --- | --- |
| COC/C=C\C(=O)CC(C)=O | 7 |
| COC/C=C/C(=O)CC(C)=O | 0 |

C4H9N3O (±1.5 kJ/mol):

| isomer | ΔH relative to the lowest isomer listed (kJ/mol) |
| --- | --- |
| CC(=O)N[C@@H]1N[C@H]1N | 0 |
| O/N=C/[C@@H]1CNCN1 | 156 |
| [N-]=[N+]=NCCCCO | 133 |
| C/N=N/CNC(C)=O | 33 |
| OCCN1CCN=N1 | 121 |

C6H13NSi (±1.5 kJ/mol):

| isomer | ΔH relative to the lowest isomer listed (kJ/mol) |
| --- | --- |
| C=C(C)C/C([SiH3])=N/C | 231 |
| [SiH3]C/N=C/C1CCC1 | 252 |
| C[Si](C)(C)CCC#N | 0 |